Conformers of CS[C@]12CCN[C@H]1CCC[C@@H]2N(C(C)=O)C(C)C (calculated, isolated molecules, atoms numbered as in the SMILES, hydrogens last, ±0.1 kcal/mol)

conformer: shape | ΔE (kcal/mol)
1: C1-S2-C3-C4 67°; C10-C11-N12-C13 116°; C11-N12-C13-C14 3°; C11-N12-C16-C17 -123°; S2 on C3 axial; C4 on C3 equatorial; N6 on C7 axial; N12 on C11 equatorial | 0.00
2: C1-S2-C3-C4 -9°; C10-C11-N12-C13 131°; C11-N12-C13-C14 -180°; C11-N12-C16-C17 -128°; S2 on C3 axial; C4 on C3 equatorial; N6 on C7 axial; N12 on C11 equatorial | 1.18
3: C1-S2-C3-C4 157°; C10-C11-N12-C13 126°; C11-N12-C13-C14 -180°; C11-N12-C16-C17 -129°; S2 on C3 axial; C4 on C3 equatorial; N6 on C7 axial; N12 on C11 equatorial | 2.15
4: C1-S2-C3-C4 127°; C10-C11-N12-C13 -81°; C11-N12-C13-C14 -173°; C11-N12-C16-C17 69°; S2 on C3 equatorial; C4 on C3 axial; N6 on C7 equatorial; N12 on C11 axial | 2.56
5: C1-S2-C3-C4 168°; C10-C11-N12-C13 112°; C11-N12-C13-C14 7°; C11-N12-C16-C17 -128°; S2 on C3 axial; C4 on C3 equatorial; N6 on C7 axial; N12 on C11 equatorial | 2.62